# Geometry and vibrations of C#C[C@H]1C[C@H](C=O)[C@@H]1N(C)c1cccc2c1COCC2, C17H19NO2, computed (gas phase, Å, at the energy minimum)

39
C#C[C@H]1C[C@H](C=O)[C@@H]1N(C)c1cccc2c1COCC2
C -0.404 -2.057 -4.911
C -0.819 -1.390 -3.996
C -1.331 -0.626 -2.873
C -2.798 -0.850 -2.425
C -2.337 -0.722 -0.963
C -2.431 0.685 -0.432
O -2.828 1.625 -1.080
C -0.893 -1.037 -1.444
N 0.184 -0.274 -0.861
C 1.426 -0.477 -1.605
C 0.351 -0.452 0.547
C 0.009 -1.635 1.195
C 0.180 -1.754 2.571
C 0.698 -0.696 3.299
C 1.034 0.502 2.665
C 0.849 0.633 1.289
C 1.133 1.951 0.612
O 1.218 3.025 1.524
C 2.136 2.729 2.558
C 1.558 1.665 3.468
H -0.042 -2.635 -5.724
H -1.148 0.440 -3.005
H -3.133 -1.858 -2.658
H -3.519 -0.115 -2.768
H -2.748 -1.411 -0.226
H -2.103 0.822 0.612
H -0.717 -2.121 -1.431
H 1.727 -1.532 -1.610
H 2.224 0.106 -1.154
H 1.293 -0.151 -2.635
H -0.383 -2.470 0.631
H -0.084 -2.678 3.067
H 0.840 -0.788 4.368
H 0.332 2.185 -0.087
H 2.067 1.894 0.037
H 2.316 3.659 3.093
H 3.085 2.390 2.124
H 0.742 2.100 4.050
H 2.314 1.319 4.176

Frequencies (harmonic, cm-1): 29, 39, 64, 75, 81, 101, 105, 130, 145, 182, 207, 222, 240, 257, 288, 296, 336, 340, 349, 427, 443, 468, 473, 505, 509, 554, 569, 605, 625, 643, 648, 651, 689, 717, 740, 797, 809, 821, 835, 880, 909, 914, 929, 968, 984, 1002, 1016, 1020, 1031, 1048, 1060, 1078, 1094, 1095, 1109, 1133, 1153, 1158, 1169, 1187, 1212, 1218, 1226, 1228, 1244, 1257, 1263, 1273, 1281, 1316, 1326, 1330, 1337, 1372, 1380, 1386, 1397, 1416, 1417, 1462, 1474, 1482, 1488, 1496, 1503, 1506, 1512, 1516, 1634, 1643, 1767, 2170, 2954, 2972, 2973, 2981, 2986, 3037, 3080, 3081, 3084, 3095, 3096, 3108, 3113, 3146, 3162, 3172, 3189, 3204, 3462
Zero-point energy: 852 kJ/mol
Entropy at 298.15 K (vibrations below 60 cm^-1 counted as 60): 576.7 J/(mol K)
Rotational constants (GHz): 0.625, 0.218, 0.211